Isomers (calculated, gas phase, 298.15 K):

**C15H24N4O2S2 (±1.4 kJ/mol)**

| isomer | enthalpy above the lowest of these (kJ/mol) |
| --- | --- |
| C[C@@H]1CN[C@@H]2CC[C@@H](S(=O)(=O)Nc3ccnnc3)C[C@]2(C)[C@H]1S | 0 |
| C[C@@H]1CN[C@@H]2CC[C@@H](S(=O)(=O)Nc3ccnnc3)C[C@@]2(C)[C@H]1S | 19 |
| C[C@@H]1CN[C@@H]2CC[C@@H](S(=O)(=O)Nc3ccnnc3)C[C@@]2(C)[C@@H]1S | 8 |
| C[C@@H]1CN[C@@H]2CC[C@H](S(=O)(=O)Nc3ccnnc3)C[C@@]2(C)[C@@H]1S | 32 |

**C2H4ClN (±0.9 kJ/mol)**

| isomer | enthalpy above the lowest of these (kJ/mol) |
| --- | --- |
| CC(=N)Cl | 0 |
| C=NCCl | 77 |

**C8H15F3N2O (±1 kJ/mol)**

| isomer | enthalpy above the lowest of these (kJ/mol) |
| --- | --- |
| N[C@@H]1CCCC[C@@H](NO)[C@H]1C(F)(F)F | 2 |
| N[C@@H]1CCCC[C@@H](NO)[C@@H]1C(F)(F)F | 7 |
| N[C@@H]1CCCC[C@H](NO)[C@@H]1C(F)(F)F | 9 |
| N[C@@H]1CCCC[C@H](NO)[C@H]1C(F)(F)F | 0 |

**C5H7FO3 (±0.8 kJ/mol)**

| isomer | enthalpy above the lowest of these (kJ/mol) |
| --- | --- |
| O=C(O)[C@@H]1CO[C@H](F)C1 | 2 |
| O=C(O)[C@@H]1CO[C@@H](F)C1 | 0 |

**C11H11NOS (±3 kJ/mol)**

| isomer | enthalpy above the lowest of these (kJ/mol) |
| --- | --- |
| COc1csc(Cc2ccccc2)n1 | 30 |
| CSc1nc(Cc2ccccc2)co1 | 30 |
| OCc1csc(Cc2ccccc2)n1 | 0 |

**C15H24N4O3 (±1.3 kJ/mol)**

| isomer | enthalpy above the lowest of these (kJ/mol) |
| --- | --- |
| COCCONc1cc(NC(=O)[C@@H]2[C@@H]3CC[C@@H]3C[C@H]2C)[nH]n1 | 0 |
| COCCONc1cc(NC(=O)[C@@H]2[C@@H]3CC[C@H]3C[C@H]2C)[nH]n1 | 89 |
| COCCONc1cc(NC(=O)[C@@H]2[C@@H]3CC[C@H]3C[C@@H]2C)[nH]n1 | 99 |
| COCCONc1cc(NC(=O)[C@@H]2[C@H]3CC[C@@H]3C[C@H]2C)[nH]n1 | 87 |

**C14H19NOS2 (±1.2 kJ/mol)**

| isomer | enthalpy above the lowest of these (kJ/mol) |
| --- | --- |
| c1ccc(CS[C@@H]2OCC[C@@H]3CNCS[C@@H]32)cc1 | 18 |
| c1ccc(CS[C@@H]2OCC[C@H]3CNCS[C@H]32)cc1 | 4 |
| c1ccc(CS[C@@H]2OCC[C@H]3CNCS[C@@H]32)cc1 | 0 |
| c1ccc(CS[C@@H]2OCC[C@@H]3CNCS[C@H]32)cc1 | 2 |

**C14H22O (±3 kJ/mol)**

| isomer | enthalpy above the lowest of these (kJ/mol) |
| --- | --- |
| CCC[C@@H](CCCc1ccccc1)OC | 59 |
| C=C[C@@H](OC/C=C/C1CCC1)C1CCC1 | 333 |
| CC(C)(C)C[C@@H](O)CCc1ccccc1 | 1 |
| Cc1ccc([C@@H](CO)CC(C)(C)C)cc1 | 0 |
| C=C[C@@H](CC(C)=O)C[C@@H](C=C)C1CCC1 | 208 |
| CC(C)(C)[C@H]1CC[C@H](c2ccco2)CC1 | 37 |